# Heats of reaction (calculated, isolated molecules, 298.15 K, from a machine-learned potential, ±0.6 kcal/mol)

{"reaction": "CSC(C)(C)CC(C)(C)C + ClCl = CSC(C)(CCl)CC(C)(C)C + Cl", "heat_of_reaction_kcal_per_mol": -28.6}
{"reaction": "CSN1CCN(C#N)CC1 + O = CSN1CCN(C(N)=O)CC1", "heat_of_reaction_kcal_per_mol": -29.6}
{"reaction": "C#CC(C)CC(C)(C)C + ClCl = C#CC(C)(Cl)CC(C)(C)C + Cl", "heat_of_reaction_kcal_per_mol": -26.3}
{"reaction": "C=C=CC + [H][H] = CC=CC", "heat_of_reaction_kcal_per_mol": -41.4}